A relaxed molecule: calculated positions (Å); atoms in the order of the SMILES, hydrogens last

16
C6H7ClO2
C -0.279 0.232 2.144
C -1.364 -0.198 1.504
Cl -2.575 -1.117 2.359
C -1.705 0.047 0.099
C -0.886 -0.126 -0.944
C 0.515 -0.654 -0.892
C 1.542 0.443 -1.033
O 1.611 1.422 -0.338
O 2.408 0.204 -2.037
H 0.439 0.845 1.616
H -0.121 0.002 3.187
H -2.723 0.366 -0.087
H -1.270 0.108 -1.930
H 0.673 -1.386 -1.681
H 0.700 -1.131 0.071
H 3.032 0.942 -2.038

Bonds of each atom but hydrogen, with their lengths:
C1: C2 1.331, H10 1.082, H11 1.080
C2: C1 1.331, Cl3 1.744, C4 1.466
Cl3: C2 1.744
C4: C2 1.466, C5 1.337, H12 1.083
C5: C4 1.337, C6 1.498, H13 1.084
C6: C5 1.498, C7 1.509, H14 1.088, H15 1.090
C7: C6 1.509, O8 1.203, O9 1.347
O8: C7 1.203
O9: C7 1.347, H16 0.966

Double bonds: C1=C2, C4=C5, C7=O8

C4=C5 Z: C2 and C6 on the same side

SMILES: C=C(Cl)/C=C\CC(=O)O